Distorted molecules, calculated positions (Å) and forces (kcal/mol/Å, ±0.2). Atoms in the order of the SMILES, hydrogens last

CSC1=NNCC1:

Energy above the relaxed shape: 20.9 kcal/mol

atom	x (Å)	y (Å)	z (Å)	Fx (kcal/mol/Å)	Fy (kcal/mol/Å)	Fz (kcal/mol/Å)
C1	-2.627	-0.927	0.500	-46.6	0.0	-57.6
S2	-1.834	0.613	0.733	22.8	32.5	4.7
C3	-0.195	0.325	0.049	-75.1	-21.2	39.5
N4	0.063	-0.827	-0.415	55.7	-1.8	-18.7
N5	1.478	-0.710	-0.891	-73.1	22.5	-26.7
C6	2.074	0.377	-0.234	-20.2	62.2	18.0
C7	0.817	1.358	0.096	43.4	-22.4	-112.8
H8	-2.113	-1.713	0.948	14.3	-28.8	26.6
H9	-3.732	-0.881	0.755	35.9	3.3	1.7
H10	-2.584	-1.145	-0.593	-3.3	1.5	15.9
H11	1.918	-1.566	-0.833	20.5	-46.3	10.2
H12	2.396	0.171	0.739	25.0	-18.4	36.4
H13	2.876	0.853	-0.798	-5.0	0.3	-1.5
H14	0.656	1.972	-0.837	1.7	-4.8	20.6
H15	0.898	1.998	0.899	4.0	21.4	43.8

NC(=O)[C@@H]1CC[C@H]1c1ccccc1:

Energy above the relaxed shape: 6.8 kcal/mol

atom	x (Å)	y (Å)	z (Å)	Fx (kcal/mol/Å)	Fy (kcal/mol/Å)	Fz (kcal/mol/Å)
N1	2.658	-0.069	0.756	134.4	99.5	-59.5
C2	2.561	0.616	-0.469	-15.7	-19.1	18.4
O3	3.370	1.417	-0.892	-1.1	-9.4	12.6
C4	1.288	0.262	-1.191	0.7	2.4	-4.0
C5	0.939	1.001	-2.490	-1.0	-1.2	0.4
C6	-0.531	1.042	-2.014	0.6	0.5	0.2
C7	-0.027	0.822	-0.566	-0.1	0.3	-0.5
C8	-0.787	-0.023	0.406	-0.1	0.4	1.0
C9	-1.258	-1.290	0.052	-0.1	-0.5	-0.6
C10	-1.944	-2.077	0.969	0.0	-0.1	0.7
C11	-2.169	-1.612	2.262	0.1	0.0	-0.8
C12	-1.702	-0.356	2.629	0.4	0.1	-0.6
C13	-1.017	0.429	1.706	-0.2	0.0	0.1
H14	3.466	0.278	1.322	-33.0	-18.9	-11.9
H15	1.956	-0.538	1.130	-84.5	-54.0	44.5
H16	1.208	-0.820	-1.305	0.0	-0.2	0.1
H17	1.400	1.986	-2.489	0.0	0.5	-0.2
H18	1.158	0.500	-3.427	0.0	0.0	-0.4
H19	-1.090	0.176	-2.366	-0.1	-0.1	-0.1
H20	-1.109	1.943	-2.201	-0.2	-0.1	0.0
H21	0.196	1.790	-0.114	-0.1	-0.1	0.1
H22	-1.090	-1.666	-0.949	-0.1	0.1	0.3
H23	-2.304	-3.053	0.676	0.0	0.1	0.0
H24	-2.703	-2.223	2.974	0.0	-0.2	0.1
H25	-1.872	0.015	3.630	-0.1	0.1	0.3
H26	-0.657	1.409	1.994	0.0	0.0	0.1